Conformers, calculated (gas phase, atoms numbered as in the SMILES, hydrogens last, from a machine-learned potential, ±0.4 kJ/mol)

CCO[C@@H]1CC[C@@](OCNO)([Si](C)(C)C)C1:

conformer: shape | relative energy (kJ/mol)
1: C1-C2-O3-C4 -177°; C2-O3-C4-C5 -68°; C6-C7-O8-C9 -47°; C7-O8-C9-N10 -73°; O8-C9-N10-O11 -53°; hydrogen bond N10-H···O3 2.05 Å | 0.0
2: C1-C2-O3-C4 -178°; C2-O3-C4-C5 -72°; C6-C7-O8-C9 177°; C7-O8-C9-N10 71°; O8-C9-N10-O11 157°; hydrogen bond N10-H···O3 2.29 Å | 4.3
3: C1-C2-O3-C4 168°; C2-O3-C4-C5 57°; C6-C7-O8-C9 68°; C7-O8-C9-N10 -150°; O8-C9-N10-O11 64° | 6.8
4: C1-C2-O3-C4 -80°; C2-O3-C4-C5 -78°; C6-C7-O8-C9 -51°; C7-O8-C9-N10 -159°; O8-C9-N10-O11 65° | 7.6
5: C1-C2-O3-C4 -175°; C2-O3-C4-C5 -69°; C6-C7-O8-C9 51°; C7-O8-C9-N10 -100°; O8-C9-N10-O11 -162° | 9.5

CCO[C@@H]1CC[C@](OCNO)([Si](C)(C)C)C1:

1: C1-C2-O3-C4 177°; C2-O3-C4-C5 -173°; C6-C7-O8-C9 -52°; C7-O8-C9-N10 -150°; O8-C9-N10-O11 65° | 0.0
2: C1-C2-O3-C4 178°; C2-O3-C4-C5 -172°; C6-C7-O8-C9 173°; C7-O8-C9-N10 -134°; O8-C9-N10-O11 65° | 0.5
3: C1-C2-O3-C4 -178°; C2-O3-C4-C5 -168°; C6-C7-O8-C9 -53°; C7-O8-C9-N10 106°; O8-C9-N10-O11 53°; hydrogen bond O11-H···O8 2.17 Å | 4.6
4: C1-C2-O3-C4 -175°; C2-O3-C4-C5 -77°; C6-C7-O8-C9 40°; C7-O8-C9-N10 81°; O8-C9-N10-O11 166° | 9.1
5: C1-C2-O3-C4 177°; C2-O3-C4-C5 -174°; C6-C7-O8-C9 -61°; C7-O8-C9-N10 99°; O8-C9-N10-O11 164° | 10.0